Geometry (computed, gas phase, Å, at the energy minimum)

18
C6H9NOS
H -1.984 2.534 -0.871
H -3.215 -1.075 -1.783
O 3.005 -0.777 0.334
C 0.752 -0.485 1.052
C 2.157 -0.946 1.191
H 3.351 -1.960 2.491
H -0.278 2.375 -1.506
C 0.364 0.137 -0.064
C -0.991 0.630 -0.321
N 2.436 -1.568 2.370
H 1.113 0.284 -0.837
H 1.716 -1.792 3.029
H -0.836 0.164 -2.484
C -1.515 0.556 -1.741
H 0.058 -0.660 1.866
C -1.169 1.883 -1.145
H -1.726 0.461 0.454
S -3.239 0.240 -2.034

Structure: NC(=O)/C=C/[C@H]1C[C@@H]1S